Reaction thermochemistry (calculated, gas phase, 298.15 K, machine-learned potential, ±2 kJ/mol):

reaction,type,heat of reaction (kJ/mol)
N#CCN=C=N + methane (C) ⇌ hydrogen cyanide (C#N) + CCN=C=N,exchange of groups with methane,18
N#CCN=C=N + water (O) ⇌ N=C=NCC(N)=O,addition of water to the C≡N bond,-94
N#CCN=C=N + methane (C) ⇌ acetonitrile (CC#N) + CN=C=N,exchange of groups with methane,-8
N#CCN=C=N + chlorine (ClCl) ⇌ N#CC(Cl)N=C=N + hydrogen chloride (Cl),chlorination of a saturated carbon,-98
N=C=NCB(O)O + chlorine (ClCl) ⇌ N=C=NC(Cl)B(O)O + hydrogen chloride (Cl),chlorination of a saturated carbon,-115
N=C=NCC(=O)O ⇌ CN=C=N + carbon dioxide (O=C=O),loss of carbon dioxide,-30
N=C=NCC(=O)O + methane (C) ⇌ acetic acid (CC(=O)O) + CN=C=N,exchange of groups with methane,8
N=C=NCC(=O)O + chlorine (ClCl) ⇌ N=C=NC(Cl)C(=O)O + hydrogen chloride (Cl),chlorination of a saturated carbon,-107
N=C=NCC(=O)O + methanol (CO) ⇌ COC(=O)CN=C=N + water (O),esterification with methanol,-22
N=C=NCC(=O)O + methane (C) ⇌ CCN=C=N + formic acid (O=CO),exchange of groups with methane,31
N=C=NCC(=O)O + methylamine (CN) ⇌ CNC(=O)CN=C=N + water (O),condensation of the acid with methylamine,-36
N=C=NCC(F)(F)F + chlorine (ClCl) ⇌ N=C=NC(Cl)C(F)(F)F + hydrogen chloride (Cl),chlorination of a saturated carbon,-106
N=C=NCC(F)(F)F + methane (C) ⇌ CC(F)(F)F + CN=C=N,exchange of groups with methane,-2
N=C=NCC(F)(F)F + methane (C) ⇌ CCN=C=N + fluoroform (FC(F)F),exchange of groups with methane,25
N=C=NCC(F)F + chlorine (ClCl) ⇌ N=C=NCC(F)(F)Cl + hydrogen chloride (Cl),chlorination of a saturated carbon,-121
N=C=NCC(F)F + methane (C) ⇌ CCN=C=N + FCF,exchange of groups with methane,31
N=C=NCC(F)F + methane (C) ⇌ CC(F)F + CN=C=N,exchange of groups with methane,7
N=C=NCC(F)F + chlorine (ClCl) ⇌ N=C=NC(Cl)C(F)F + hydrogen chloride (Cl),chlorination of a saturated carbon,-112
N=C=NCC(N)=O + chlorine (ClCl) ⇌ N=C=NC(Cl)C(N)=O + hydrogen chloride (Cl),chlorination of a saturated carbon,-111
N=C=NCC(N)=O + water (O) ⇌ ammonia (N) + N=C=NCC(=O)O,hydrolysis of the C(=O)-N bond,11
N=C=NCC(N)=O + methane (C) ⇌ acetamide (CC(N)=O) + CN=C=N,exchange of groups with methane,19
N=C=NCC(N)=O + methane (C) ⇌ CCN=C=N + formamide (NC=O),exchange of groups with methane,35
N=C=NCC1CO1 + chlorine (ClCl) ⇌ N=C=NCC1OC1Cl + hydrogen chloride (Cl),chlorination of a saturated carbon,-127
N=C=NCC1CO1 + water (O) ⇌ N=C=NCC(O)CO,opening of the epoxide with water,-99
N=C=NCC1CO1 + methane (C) ⇌ methyloxirane (CC1CO1) + CN=C=N,exchange of groups with methane,17
N=C=NCC1CO1 + chlorine (ClCl) ⇌ N=C=NCC1(Cl)CO1 + hydrogen chloride (Cl),chlorination of a saturated carbon,-131
N=C=NCC=O + chlorine (ClCl) ⇌ N=C=NC(Cl)C=O + hydrogen chloride (Cl),chlorination of a saturated carbon,-115
N=C=NCC=O + hydroxylamine (NO) ⇌ N=C=NCC=NO + water (O),oxime formation,-50
N=C=NCC=O + water (O) ⇌ N=C=NCC(O)O,hydration of the carbonyl group,-38
N=C=NCC=O + methane (C) ⇌ acetaldehyde (CC=O) + CN=C=N,exchange of groups with methane,12
N=C=NCC=O + methane (C) ⇌ formaldehyde (C=O) + CCN=C=N,exchange of groups with methane,39
N=C=NCC=O + hydrogen peroxide (OO) ⇌ N=C=NCC(=O)O + water (O),oxidation of the C(=O)-H group with hydrogen peroxide,-367
N=C=NCC=O + methylamine (CN) ⇌ CN=CCN=C=N + water (O),imine formation with methylamine,-18
N=C=NCC=O + methanol (CO) ⇌ COC(O)CN=C=N,addition of methanol to the carbonyl group,-57